Reaction energies, computed (isolated molecules, 298.15 K, ±0.03 eV):

reaction: type; heat of reaction (eV); ΔG (eV)
- CC(C)(C)c1ccc2cccc(C(C)(C)C)c2c1 + chlorine (ClCl) = CC(C)(C)c1cccc2ccc(C(C)(C)CCl)cc12 + hydrogen chloride (Cl): chlorination of a saturated carbon; -1.238; -1.204
- O=C(O)c1cnc(-c2ccccc2)nc1 + chlorine (ClCl) = O=C(O)c1cnc(-c2ccccc2)nc1Cl + hydrogen chloride (Cl): chlorination of the aromatic ring; -1.144; -1.111
- C#CCC(O)(OC)P(C)C + methane (C) = ethylacetylene (C#CCC) + COC(O)P(C)C: exchange of groups with methane; 0.220; 0.109
- COCc1cccnc1C(=O)O + chlorine (ClCl) = O=C(O)c1ncccc1COCCl + hydrogen chloride (Cl): chlorination of a saturated carbon; -1.362; -1.322
- CC1CCCSC1 + chlorine (ClCl) = CC1CCCSC1Cl + hydrogen chloride (Cl): chlorination of a saturated carbon; -1.294; -1.261
- O=[N+]([O-])CNS(=O)(=O)CC1CC1 + methane (C) = methylcyclopropane (CC1CC1) + CS(=O)(=O)NC[N+](=O)[O-]: exchange of groups with methane; 0.175; 0.074
- C#CC1NCC(NO)CC1O = C#CC1C=CC(NO)CN1 + water (O): loss of water; 0.573; 0.067
- CN(C)CCC[N+](=O)[O-] + chlorine (ClCl) = CN(C)CCC(Cl)[N+](=O)[O-] + hydrogen chloride (Cl): chlorination of a saturated carbon; -1.120; -1.108
- CSC(CCc1ccccc1)C(=O)NC[N+](=O)[O-] + chlorine (ClCl) = O=C(NC[N+](=O)[O-])C(CCc1ccccc1)SCCl + hydrogen chloride (Cl): chlorination of a saturated carbon; -1.097; -1.051
- CC(=O)OOC(=O)Cc1ccc([N+](=O)[O-])cc1 + chlorine (ClCl) = O=C(CCl)OOC(=O)Cc1ccc([N+](=O)[O-])cc1 + hydrogen chloride (Cl): chlorination of a saturated carbon; -0.897; -0.849